Vibrations (calculated, isolated molecules, harmonic)

OCC[C@H]1N[C@H]1c1ccc(C(F)(F)F)cc1, C11H12F3NO

Frequencies (harmonic, cm-1): 4, 21, 37, 64, 106, 126, 153, 205, 226, 246, 310, 346, 370, 399, 408, 413, 457, 497, 512, 563, 587, 599, 644, 651, 736, 768, 798, 806, 852, 856, 870, 893, 924, 977, 992, 1016, 1034, 1037, 1090, 1094, 1096, 1123, 1141, 1177, 1180, 1200, 1205, 1211, 1229, 1239, 1284, 1307, 1334, 1342, 1350, 1361, 1394, 1412, 1426, 1441, 1457, 1479, 1517, 1563, 1628, 1670, 3013, 3032, 3086, 3110, 3130, 3144, 3181, 3189, 3204, 3217, 3484, 3821
Zero-point energy: 137.3 kcal/mol
Entropy at 298.15 K (vibrations below 60 cm^-1 counted as 60): 507.8 J/(mol K)
Rotational constants (GHz): 1.203, 0.219, 0.212

COc1nnc(C=O)nc1[C@H](OC(F)F)c1ccn[nH]1, C10H9F2N5O3

Frequencies (harmonic, cm-1): 23, 29, 54, 60, 71, 79, 87, 129, 139, 156, 172, 193, 207, 219, 259, 292, 308, 388, 419, 441, 498, 523, 532, 548, 624, 631, 661, 682, 695, 726, 737, 785, 805, 820, 836, 872, 893, 935, 946, 1015, 1022, 1044, 1053, 1057, 1076, 1126, 1135, 1153, 1179, 1184, 1216, 1218, 1247, 1296, 1318, 1328, 1370, 1382, 1392, 1394, 1411, 1417, 1435, 1463, 1496, 1500, 1505, 1511, 1581, 1603, 1612, 1775, 3002, 3069, 3133, 3155, 3172, 3188, 3257, 3272, 3627
Zero-point energy: 128.5 kcal/mol
Entropy at 298.15 K (vibrations below 60 cm^-1 counted as 60): 576.1 J/(mol K)
Rotational constants (GHz): 0.355, 0.326, 0.232

CO[C@H]1O[C@H](NO)[C@H](C(F)(F)F)[C@@]2([C@H](O)NN)OC[C@]12C, C10H18F3N3O5

Frequencies (harmonic, cm-1): 49, 68, 78, 102, 110, 115, 126, 141, 147, 170, 192, 200, 218, 225, 237, 256, 279, 286, 299, 323, 327, 330, 366, 367, 380, 388, 408, 448, 456, 493, 499, 524, 545, 570, 608, 642, 662, 708, 736, 785, 804, 817, 849, 904, 909, 915, 925, 968, 973, 985, 1004, 1022, 1028, 1048, 1062, 1072, 1087, 1117, 1142, 1145, 1161, 1173, 1178, 1186, 1213, 1217, 1222, 1226, 1253, 1258, 1292, 1298, 1309, 1319, 1338, 1344, 1371, 1372, 1396, 1407, 1416, 1432, 1435, 1461, 1481, 1499, 1501, 1506, 1513, 1516, 1521, 1528, 1674, 3021, 3058, 3063, 3085, 3097, 3103, 3109, 3110, 3133, 3154, 3160, 3164, 3492, 3512, 3533, 3582, 3786, 3830
Zero-point energy: 196.8 kcal/mol
Entropy at 298.15 K (vibrations below 60 cm^-1 counted as 60): 606.3 J/(mol K)
Rotational constants (GHz): 0.387, 0.317, 0.237